## Geometry (calculated, isolated molecules, Å, at the energy minimum)

18
C8H8OS
C -0.440 1.088 0.306
C 0.271 0.082 2.378
C 0.537 -1.120 0.308
C -0.027 -0.049 -0.385
H -1.787 1.167 -2.288
C 0.688 -1.060 1.688
H -0.791 0.716 -3.690
H 1.624 -3.188 1.596
C -0.773 0.972 -2.636
O 0.207 -1.180 -2.441
S 1.392 -2.373 2.629
H -0.878 1.923 -0.220
C -0.289 1.146 1.688
H 0.847 -1.988 -0.257
H -0.607 2.025 2.230
H -0.193 1.882 -2.487
C -0.165 -0.175 -1.871
H 0.386 0.133 3.453
SMILES: CC(=O)c1cccc(S)c1